# Computed conformers (gas phase, atoms numbered as in the SMILES, hydrogens last, machine-learned potential, ±0.1 kcal/mol)

## N#CCC(=O)C=O

| conformer | shape | relative energy (kcal/mol) |
| --- | --- | --- |
| 1 | C2-C3-C4-O5 0°; C3-C4-C6-O7 1° | 0.00 |
| 2 | C2-C3-C4-O5 111°; C3-C4-C6-O7 -9° | 0.63 |

## C=Cc1cccnc1C(N)=O

| conformer | shape | relative energy (kcal/mol) |
| --- | --- | --- |
| 1 | C1-C2-C3-C4 34°; N7-C8-C9-N10 6°; C8-C9-N10-H18 -176° | 0.00 |
| 2 | C1-C2-C3-C4 140°; N7-C8-C9-N10 27°; C8-C9-N10-H18 -169° | 5.05 |

## C=C(C)/C=C/C=C/C=C/CCO

| conformer | shape | relative energy (kcal/mol) |
| --- | --- | --- |
| 1 | C1-C2-C4-C5 179°; C4-C5-C6-C7 179°; C6-C7-C8-C9 179°; C8-C9-C10-C11 -107°; C9-C10-C11-O12 63° | 0.00 |
| 2 | C1-C2-C4-C5 180°; C4-C5-C6-C7 180°; C6-C7-C8-C9 -180°; C8-C9-C10-C11 121°; C9-C10-C11-O12 64° | 1.30 |
| 3 | C1-C2-C4-C5 180°; C4-C5-C6-C7 180°; C6-C7-C8-C9 -180°; C8-C9-C10-C11 116°; C9-C10-C11-O12 177° | 1.43 |
| 4 | C1-C2-C4-C5 180°; C4-C5-C6-C7 180°; C6-C7-C8-C9 179°; C8-C9-C10-C11 0°; C9-C10-C11-O12 -178° | 2.32 |
| 5 | C1-C2-C4-C5 -180°; C4-C5-C6-C7 -180°; C6-C7-C8-C9 180°; C8-C9-C10-C11 -4°; C9-C10-C11-O12 65° | 2.33 |

## C=C(C)/C=C/C=C/C=C\CCO

| conformer | shape | relative energy (kcal/mol) |
| --- | --- | --- |
| 1 | C1-C2-C4-C5 -179°; C4-C5-C6-C7 -179°; C6-C7-C8-C9 -179°; C8-C9-C10-C11 -97°; C9-C10-C11-O12 64° | 0.00 |
| 2 | C1-C2-C4-C5 -180°; C4-C5-C6-C7 180°; C6-C7-C8-C9 179°; C8-C9-C10-C11 104°; C9-C10-C11-O12 176° | 1.69 |
| 3 | C1-C2-C4-C5 -180°; C4-C5-C6-C7 -179°; C6-C7-C8-C9 -177°; C8-C9-C10-C11 -98°; C9-C10-C11-O12 70° | 2.17 |
| 4 | C1-C2-C4-C5 32°; C4-C5-C6-C7 -179°; C6-C7-C8-C9 -179°; C8-C9-C10-C11 -97°; C9-C10-C11-O12 65° | 3.18 |
| 5 | C1-C2-C4-C5 180°; C4-C5-C6-C7 179°; C6-C7-C8-C9 -41°; C8-C9-C10-C11 -126°; C9-C10-C11-O12 65° | 4.26 |

## Nc1cccc(S(=O)(=O)c2onnc2O)c1

| conformer | shape | relative energy (kcal/mol) |
| --- | --- | --- |
| 1 | H17-N1-C2-C3 -160°; C5-C6-S7-O8 25°; C6-S7-C10-O11 -67°; N13-C14-O15-H22 -178°; hydrogen bond O15-H···O8 1.99 Å | 0.00 |
| 2 | H17-N1-C2-C3 -25°; C5-C6-S7-O8 163°; C6-S7-C10-O11 67°; N13-C14-O15-H22 177°; hydrogen bond O15-H···O8 1.99 Å | 0.18 |
| 3 | H17-N1-C2-C3 25°; C5-C6-S7-O8 157°; C6-S7-C10-O11 66°; N13-C14-O15-H22 178°; hydrogen bond O15-H···O8 1.98 Å | 0.19 |
| 4 | H17-N1-C2-C3 -158°; C5-C6-S7-O8 161°; C6-S7-C10-O11 80°; N13-C14-O15-H22 2° | 4.48 |

## N=C(CC(F)(F)F)OCCc1ccccc1

| conformer | shape | relative energy (kcal/mol) |
| --- | --- | --- |
| 1 | N1-C2-C3-C4 46°; C2-C3-C4-F5 176°; N1-C2-O8-C9 -2°; C2-O8-C9-C10 -79°; O8-C9-C10-C11 -55° | 0.00 |
| 2 | N1-C2-C3-C4 104°; C2-C3-C4-F5 -178°; N1-C2-O8-C9 -3°; C2-O8-C9-C10 -178°; O8-C9-C10-C11 178° | 1.99 |
| 3 | N1-C2-C3-C4 -121°; C2-C3-C4-F5 48°; N1-C2-O8-C9 2°; C2-O8-C9-C10 176°; O8-C9-C10-C11 -67° | 1.99 |
| 4 | N1-C2-C3-C4 114°; C2-C3-C4-F5 -49°; N1-C2-O8-C9 -1°; C2-O8-C9-C10 -178°; O8-C9-C10-C11 68° | 2.02 |